**Enthalpies of homolysis (calculated, gas phase, 298.15 K, machine-learned potential, ±2 kJ/mol)**

CCOC1CCCC(C(C)C)CC1:

bond: radicals formed | enthalpy of homolysis (kJ/mol)
C-C: [CH3] (methyl radical) + [CH2]OC1CCCC(C(C)C)CC1 | 360.7
C-O: [CH2]C (ethyl radical) + CC(C)C1CCCC([O])CC1 | 356.9
C-O: CC[O] + CC(C)C1CC[CH]CCC1 | 351.1
C-C: CCOC1CC[CH]CCC1 + C[CH]C (isopropyl radical) | 344.4
C-C: C[CH]C1CCCC(OCC)CC1 + [CH3] (methyl radical) | 363.4
C-H: [CH2]COC1CCCC(C(C)C)CC1 + [H] (hydrogen atom) | 428.8
C-H: C[CH]OC1CCCC(C(C)C)CC1 + [H] (hydrogen atom) | 392.8
C-H: CCO[C]1CCCC(C(C)C)CC1 + [H] (hydrogen atom) | 391.4
C-H: CCOC1[CH]CCC(C(C)C)CC1 + [H] (hydrogen atom) | 405.6
C-H: CCOC1C[CH]CC(C(C)C)CC1 + [H] (hydrogen atom) | 404.4
C-H: CCOC1CC[CH]C(C(C)C)CC1 + [H] (hydrogen atom) | 402.4
C-H: CCOC1CCC[C](C(C)C)CC1 + [H] (hydrogen atom) | 394.1
C-H: CCOC1CCCC([C](C)C)CC1 + [H] (hydrogen atom) | 402.2
C-H: [CH2]C(C)C1CCCC(OCC)CC1 + [H] (hydrogen atom) | 422.3
C-H: CCOC1C[CH]C(C(C)C)CCC1 + [H] (hydrogen atom) | 400.4
C-H: CCOC1[CH]CC(C(C)C)CCC1 + [H] (hydrogen atom) | 404.0

CCOC1CCCC1C:

C-C: [CH3] (methyl radical) + [CH2]OC1CCCC1C | 362.4
C-O: [CH2]C (ethyl radical) + CC1CCCC1[O] | 354.6
C-O: CC[O] + CC1[CH]CCC1 | 353.7
C-C: CCOC1[CH]CCC1 + [CH3] (methyl radical) | 364.3
C-H: [CH2]COC1CCCC1C + [H] (hydrogen atom) | 428.8
C-H: C[CH]OC1CCCC1C + [H] (hydrogen atom) | 394.7
C-H: CCO[C]1CCCC1C + [H] (hydrogen atom) | 393.2
C-H: CCOC1[CH]CCC1C + [H] (hydrogen atom) | 407.7
C-H: CCOC1C[CH]CC1C + [H] (hydrogen atom) | 405.2
C-H: CCOC1CC[CH]C1C + [H] (hydrogen atom) | 405.0
C-H: CCOC1CCC[C]1C + [H] (hydrogen atom) | 398.5
C-H: [CH2]C1CCCC1OCC + [H] (hydrogen atom) | 424.2